## Bond lengths and angles, calculated (isolated molecules, atoms numbered as in the SMILES, hydrogens last)

### CC/N=C\C=C/OC(F)(F)F

bond: length (Å)
C1-C2: 1.516
C2-N3: 1.461
N3=C4: 1.277
C4-C5: 1.462
C5=C6: 1.334
C6-O7: 1.380
O7-C8: 1.351
C8-F9: 1.332
C8-F10: 1.333
C8-F11: 1.315

angle: value (degrees)
C1-C2-N3: 109.7
C2-N3-C4: 118.9
N3-C4-C5: 126.7
C4-C5-C6: 123.6
C5-C6-O7: 120.4
C6-O7-C8: 115.7
O7-C8-F9: 112.0
O7-C8-F10: 112.0
O7-C8-F11: 107.9
F9-C8-F10: 107.0
F9-C8-F11: 108.9
F10-C8-F11: 108.9

### CC/N=C\C=C\OC(F)(F)F

bond: length (Å)
C1-C2: 1.522
C2-N3: 1.456
N3=C4: 1.275
C4-C5: 1.462
C5=C6: 1.331
C6-O7: 1.378
O7-C8: 1.352
C8-F9: 1.333
C8-F10: 1.333
C8-F11: 1.315

angle: value (degrees)
C1-C2-N3: 110.0
C2-N3-C4: 119.2
N3-C4-C5: 128.4
C4-C5-C6: 119.3
C5-C6-O7: 120.0
C6-O7-C8: 115.7
O7-C8-F9: 112.0
O7-C8-F10: 112.0
O7-C8-F11: 107.9
F9-C8-F10: 107.1
F9-C8-F11: 109.0
F10-C8-F11: 108.9

### OB(O)/C=C/c1occc1Br

bond: length (Å)
O1-B2: 1.368
B2-O3: 1.369
B2-C4: 1.550
C4=C5: 1.346
C5-C6: 1.438
C6:O7: 1.365
O7:C8: 1.356
C8:C9: 1.355
C9:C10: 1.425
C10-Br11: 1.863
C10:C6: 1.366

angle: value (degrees)
O1-B2-O3: 124.0
O1-B2-C4: 117.7
O3-B2-C4: 118.3
B2-C4-C5: 121.8
C4-C5-C6: 125.0
C5-C6-O7: 119.2
C5-C6-C10: 132.2
O7-C6-C10: 108.5
C6-O7-C8: 107.5
O7-C8-C9: 111.2
C8-C9-C10: 105.0
C9-C10-Br11: 126.2
C9-C10-C6: 107.8
Br11-C10-C6: 125.9

### C=C[C@@H]1CC[C@@H](OC)CC1

bond: length (Å)
C1=C2: 1.332
C2-C3: 1.496
C3-C4: 1.530
C4-C5: 1.526
C5-C6: 1.523
C6-O7: 1.417
O7-C8: 1.408
C6-C9: 1.516
C9-C10: 1.524
C10-C3: 1.531

angle: value (degrees)
C1-C2-C3: 124.8
C2-C3-C4: 111.1
C2-C3-C10: 111.1
C4-C3-C10: 109.6
C3-C4-C5: 111.7
C4-C5-C6: 111.0
C5-C6-O7: 112.5
C5-C6-C9: 110.6
O7-C6-C9: 107.1
C6-O7-C8: 113.4
C6-C9-C10: 111.4
C9-C10-C3: 111.7

### CO[C@](O)(Cl)CC=O

bond: length (Å)
C1-O2: 1.429
O2-C3: 1.356
C3-O4: 1.366
C3-Cl5: 1.874
C3-C6: 1.516
C6-C7: 1.504
C7=O8: 1.210

angle: value (degrees)
C1-O2-C3: 115.3
O2-C3-O4: 111.1
O2-C3-Cl5: 109.2
O2-C3-C6: 108.0
O4-C3-Cl5: 108.4
O4-C3-C6: 114.1
Cl5-C3-C6: 105.8
C3-C6-C7: 114.2
C6-C7-O8: 124.3

### CO[C@H]1C[C@]1(NO[Si](C)(C)C)O[C@@]12CCCC[C@H]1[C@H]1CCC[C@H]1N2

bond: length (Å)
C1-O2: 1.421
O2-C3: 1.388
C3-C4: 1.497
C4-C5: 1.506
C5-N6: 1.437
N6-O7: 1.456
O7-Si8: 1.667
Si8-C9: 1.859
Si8-C10: 1.863
Si8-C11: 1.858
C5-O12: 1.386
O12-C13: 1.437
C13-C14: 1.520
C14-C15: 1.533
C15-C16: 1.531
C16-C17: 1.532
C17-C18: 1.515
C18-C19: 1.522
C19-C20: 1.532
C20-C21: 1.529
C21-C22: 1.529
C22-C23: 1.537
C23-N24: 1.486
C5-C3: 1.512
C18-C13: 1.533
C23-C19: 1.564
N24-C13: 1.460

angle: value (degrees)
C1-O2-C3: 111.6
O2-C3-C4: 115.8
O2-C3-C5: 119.3
C4-C3-C5: 60.1
C3-C4-C5: 60.4
C4-C5-N6: 114.9
C4-C5-O12: 123.2
C4-C5-C3: 59.5
N6-C5-O12: 112.8
N6-C5-C3: 117.3
O12-C5-C3: 119.4
C5-N6-O7: 106.3
N6-O7-Si8: 112.5
O7-Si8-C9: 113.0